Conformers of C#Cc1cc(OC)c(C(=O)O)nn1 (calculated, isolated molecules, atoms numbered as in the SMILES, hydrogens last, machine-learned potential, ±0.4 kJ/mol)

conformer: shape | ΔE (kJ/mol)
1: C4-C5-O6-C7 0°; C5-C8-C9-O10 0°; C8-C9-O11-H19 0°; hydrogen bond O11-H···N12 1.93 Å | 0.0
2: C4-C5-O6-C7 -114°; C5-C8-C9-O10 -1°; C8-C9-O11-H19 0°; hydrogen bond O11-H···N12 1.92 Å | 12.3
3: C4-C5-O6-C7 2°; C5-C8-C9-O10 43°; C8-C9-O11-H19 -177° | 15.7
4: C4-C5-O6-C7 0°; C5-C8-C9-O10 102°; C8-C9-O11-H19 180° | 18.5
5: C4-C5-O6-C7 -1°; C5-C8-C9-O10 -179°; C8-C9-O11-H19 -1° | 27.6